Geometry and vibrations, calculated (gas phase, Å, at the energy minimum)

**O=C(Cc1ccc(Cl)cc1)OCBr, C9H8BrClO2**

21
O=C(Cc1ccc(Cl)cc1)OCBr C9H8BrClO2
O 1.3740 -1.3208 2.0454
C 1.5655 -0.6354 1.0820
C 1.3542 -1.0408 -0.3522
C -0.0156 -0.5831 -0.7949
C -1.1249 -1.4041 -0.6057
C -2.3963 -0.9773 -0.9693
C -2.5519 0.2865 -1.5216
Cl -4.1309 0.8261 -1.9813
C -1.4621 1.1251 -1.7125
C -0.1975 0.6836 -1.3453
O 1.9700 0.6659 1.1520
C 2.0149 1.2131 2.4406
Br 0.2734 1.8946 2.9635
H 1.4343 -2.1232 -0.4037
H 2.1243 -0.5864 -0.9722
H -0.9977 -2.3841 -0.1652
H -3.2573 -1.6130 -0.8268
H -1.6057 2.1064 -2.1391
H 0.6547 1.3353 -1.4828
H 2.6849 2.0602 2.4088
H 2.2896 0.4712 3.1802

Vibrational wavenumbers, cm⁻¹: 13, 19, 34, 68, 75, 154, 217, 302, 303, 322, 366, 391, 414, 453, 506, 605, 642, 659, 672, 712, 772, 820, 837, 840, 880, 950, 965, 981, 986, 1037, 1072, 1118, 1121, 1143, 1199, 1222, 1257, 1288, 1312, 1324, 1338, 1346, 1440, 1477, 1483, 1531, 1624, 1646, 1821, 3083, 3132, 3148, 3185, 3188, 3214, 3215, 3221
Zero-point energy: 401.6 kJ/mol
Entropy at 298.15 K (vibrations below 60 cm^-1 counted as 60): 478.4 J/(mol K)
Rotational constants (GHz): 0.782, 0.271, 0.224

**CN[C@H]1Nc2c(C(C)=O)[nH]c(N(C)CS(C)(=O)=O)c2[C@H]1C, C13H22N4O3S**

43
CN[C@H]1Nc2c(C(C)=O)[nH]c(N(C)CS(C)(=O)=O)c2[C@H]1C C13H22N4O3S
C -5.0443 0.6307 -0.3361
N -3.9869 1.4416 0.2450
C -2.6811 1.1194 -0.2589
N -1.7052 2.0935 0.2530
C -0.4609 1.4916 0.1136
C 0.8763 1.8241 0.2032
C 1.5848 3.0693 0.3114
C 0.7429 4.3240 0.3478
O 2.8091 3.1129 0.3635
N 1.5715 0.6052 0.1619
C 0.6860 -0.4256 0.0269
N 1.0986 -1.7470 0.0061
C 0.2645 -2.7119 -0.6888
C 2.4353 -2.0893 0.3360
S 3.5546 -2.0146 -1.0890
C 5.1011 -2.5544 -0.4265
O 3.6904 -0.6354 -1.4721
O 3.1043 -2.9798 -2.0504
C -0.5944 0.0937 -0.0127
C -2.0469 -0.2695 0.1008
C -2.4094 -0.7366 1.5086
H -4.9218 -0.4485 -0.1835
H -6.0003 0.9299 0.0869
H -5.0813 0.8139 -1.4097
H -3.9862 1.3748 1.2545
H -2.7388 1.1713 -1.3541
H -1.8233 3.0274 -0.1075
H 0.2297 4.4571 -0.6063
H -0.0133 4.2571 1.1308
H 1.3872 5.1792 0.5274
H 2.5127 0.5705 -0.2060
H 0.2766 -2.5625 -1.7689
H 0.6363 -3.7116 -0.4777
H -0.7592 -2.6373 -0.3264
H 2.8331 -1.4046 1.0868
H 2.4863 -3.1171 0.6990
H 5.4145 -1.8685 0.3560
H 5.0015 -3.5715 -0.0577
H 5.8032 -2.5221 -1.2566
H -2.3739 -1.0088 -0.6317
H -1.8703 -1.6519 1.7523
H -3.4770 -0.9380 1.6071
H -2.1260 0.0190 2.2420

Vibrational wavenumbers, cm⁻¹: 22, 30, 57, 69, 78, 86, 96, 109, 117, 121, 137, 141, 170, 181, 183, 193, 195, 237, 249, 260, 280, 288, 317, 323, 341, 383, 394, 413, 435, 474, 482, 513, 541, 566, 586, 602, 618, 628, 668, 681, 694, 736, 742, 764, 776, 786, 846, 893, 920, 962, 974, 977, 992, 1013, 1037, 1044, 1056, 1081, 1117, 1130, 1143, 1155, 1166, 1170, 1178, 1190, 1204, 1256, 1258, 1276, 1313, 1326, 1342, 1350, 1351, 1362, 1365, 1372, 1387, 1397, 1409, 1419, 1447, 1460, 1461, 1462, 1467, 1479, 1486, 1488, 1493, 1496, 1499, 1502, 1508, 1520, 1526, 1531, 1615, 1666, 1691, 2977, 2983, 3029, 3034, 3036, 3039, 3058, 3059, 3077, 3104, 3105, 3108, 3110, 3111, 3128, 3140, 3158, 3165, 3173, 3534, 3560, 3590
Zero-point energy: 940.7 kJ/mol
Entropy at 298.15 K (vibrations below 60 cm^-1 counted as 60): 662.7 J/(mol K)
Rotational constants (GHz): 0.430, 0.179, 0.135

**SCNc1cccc(Br)c1, C7H8BrNS**

18
SCNc1cccc(Br)c1 C7H8BrNS
S 2.4897 -1.2189 1.6585
C 1.0911 -0.2143 2.2892
N -0.1859 -0.4597 1.6859
C -0.4092 -0.1245 0.3514
C -1.4243 -0.7789 -0.3564
C -1.7017 -0.4354 -1.6684
C -0.9801 0.5634 -2.3179
C 0.0229 1.2000 -1.6069
Br 1.0320 2.5588 -2.4496
C 0.3249 0.8761 -0.2902
H 2.4785 -0.7115 0.4202
H 1.3467 0.8375 2.2101
H 1.0324 -0.4605 3.3459
H -0.5596 -1.3661 1.9187
H -1.9947 -1.5573 0.1328
H -2.4885 -0.9530 -2.1985
H -1.1887 0.8346 -3.3408
H 1.1147 1.4097 0.2160

Vibrational wavenumbers, cm⁻¹: 42, 60, 158, 173, 205, 234, 312, 325, 361, 437, 476, 521, 588, 626, 674, 679, 694, 783, 786, 859, 884, 890, 983, 1007, 1045, 1088, 1109, 1135, 1186, 1250, 1284, 1306, 1327, 1353, 1455, 1491, 1510, 1542, 1628, 1649, 2701, 3096, 3152, 3178, 3199, 3214, 3223, 3588
Zero-point energy: 355.7 kJ/mol
Entropy at 298.15 K (vibrations below 60 cm^-1 counted as 60): 423.0 J/(mol K)
Rotational constants (GHz): 1.202, 0.433, 0.342

**O=C/C=C/c1c(O)ncc2c1CC[C@](NO)(NC(=O)C/C=N/O)C2, C15H18N4O5**

42
O=C/C=C/c1c(O)ncc2c1CC[C@](NO)(NC(=O)C/C=N/O)C2 C15H18N4O5
O 3.3442 3.7428 -5.6843
C 2.7347 3.3623 -4.7084
C 2.2174 2.0029 -4.5374
C 1.5868 1.6961 -3.3878
C 0.9926 0.4315 -2.9689
C 0.7334 -0.6284 -3.8569
O 1.0876 -0.5087 -5.1522
N 0.1397 -1.7597 -3.5236
C -0.2244 -1.9093 -2.2505
C -0.0015 -0.9632 -1.2611
C 0.6179 0.2345 -1.6267
C 0.8570 1.3116 -0.5981
C 0.6859 0.8326 0.8387
C -0.5638 -0.0268 1.0058
N -1.6982 0.7604 0.5554
O -2.9134 0.0455 0.7224
N -0.7135 -0.4695 2.3993
C -0.9350 0.3716 3.4392
O -1.1206 1.5711 3.3080
C -0.9179 -0.2946 4.8125
C -1.6652 -1.5862 4.8510
N -1.0203 -2.6746 4.6969
O -1.8872 -3.7702 4.6961
C -0.4229 -1.2747 0.1504
H 2.5336 4.0511 -3.8655
H 2.3747 1.3022 -5.3408
H 1.5073 2.5024 -2.6668
H 0.7908 -1.3244 -5.5735
H -0.7237 -2.8399 -2.0077
H 1.8639 1.7135 -0.7115
H 0.1631 2.1311 -0.7957
H 1.5388 0.2186 1.1351
H 0.6416 1.6843 1.5160
H -1.7632 1.5764 1.1584
H -2.9770 -0.1653 1.6642
H -0.5692 -1.4435 2.6143
H 0.1243 -0.4764 5.0766
H -1.3369 0.4222 5.5135
H -2.7463 -1.5980 4.9655
H -1.2879 -4.5177 4.6357
H -1.3714 -1.8117 0.1419
H 0.3240 -1.9220 0.6203

Vibrational wavenumbers, cm⁻¹: 12, 33, 35, 41, 56, 69, 91, 93, 106, 110, 129, 145, 171, 196, 228, 235, 246, 258, 292, 305, 318, 319, 332, 357, 380, 386, 400, 416, 421, 472, 482, 496, 523, 531, 555, 560, 577, 585, 602, 609, 643, 699, 736, 750, 780, 797, 842, 857, 875, 896, 908, 919, 933, 948, 970, 978, 1001, 1009, 1022, 1025, 1051, 1065, 1090, 1101, 1126, 1144, 1153, 1181, 1200, 1218, 1241, 1268, 1274, 1280, 1282, 1292, 1303, 1314, 1318, 1338, 1341, 1359, 1372, 1379, 1393, 1410, 1420, 1440, 1470, 1472, 1478, 1487, 1501, 1502, 1528, 1555, 1622, 1645, 1670, 1694, 1737, 1743, 2906, 3020, 3044, 3048, 3071, 3088, 3095, 3112, 3126, 3145, 3155, 3164, 3247, 3474, 3594, 3696, 3773, 3838
Zero-point energy: 872.2 kJ/mol
Entropy at 298.15 K (vibrations below 60 cm^-1 counted as 60): 669.2 J/(mol K)
Rotational constants (GHz): 0.511, 0.099, 0.089

**O=C/C=C/c1c(O)ncc2c1CC[C@](NO)(NC(=O)C/C=N\O)C2, C15H18N4O5**

42
O=C/C=C/c1c(O)ncc2c1CC[C@](NO)(NC(=O)C/C=N\O)C2 C15H18N4O5
O -6.2129 -4.1324 1.0677
C -5.2789 -3.4695 0.6715
C -4.2803 -2.8456 1.5421
C -3.2864 -2.1393 0.9693
C -2.1817 -1.4163 1.5877
C -2.0836 -1.1988 2.9745
O -3.0184 -1.7195 3.7951
N -1.1324 -0.4948 3.5596
C -0.1910 0.0332 2.7773
C -0.1439 -0.1227 1.3993
C -1.1600 -0.8640 0.7903
C -1.1806 -1.0372 -0.7091
C 0.1174 -0.6298 -1.4007
C 0.6763 0.6753 -0.8460
N -0.3707 1.6744 -1.0185
O 0.1507 2.9673 -0.6735
N 1.8644 1.1098 -1.5836
C 3.0088 0.3849 -1.6864
O 3.1283 -0.7734 -1.3260
C 4.1753 1.1526 -2.3058
C 4.7594 2.1142 -1.3157
N 4.3793 3.3148 -1.1088
O 3.3054 3.6597 -1.9540
C 0.9942 0.4939 0.6305
H -5.1306 -3.2966 -0.4119
H -4.3857 -2.9825 2.6053
H -3.3132 -2.0945 -0.1138
H -2.7651 -1.4348 4.6816
H 0.5725 0.6136 3.2820
H -2.0144 -0.4518 -1.1032
H -1.3853 -2.0793 -0.9551
H 0.8828 -1.3906 -1.2666
H -0.0488 -0.5258 -2.4750
H -0.5518 1.7542 -2.0156
H -0.4443 3.2552 0.0219
H 1.9621 2.1107 -1.6996
H 4.9204 0.4154 -2.5876
H 3.8386 1.6962 -3.1866
H 5.5738 1.8003 -0.6767
H 3.1132 4.5606 -1.6846
H 1.8758 -0.1468 0.6884
H 1.2616 1.4596 1.0607

Vibrational wavenumbers, cm⁻¹: 20, 25, 38, 48, 70, 80, 95, 100, 105, 124, 134, 161, 172, 198, 230, 239, 251, 263, 295, 307, 320, 332, 347, 359, 366, 388, 408, 432, 473, 477, 511, 522, 535, 557, 562, 579, 595, 611, 631, 651, 663, 702, 737, 772, 783, 788, 821, 858, 878, 891, 905, 918, 922, 929, 950, 971, 976, 1002, 1010, 1024, 1030, 1048, 1061, 1102, 1129, 1148, 1162, 1176, 1198, 1203, 1240, 1267, 1275, 1284, 1290, 1301, 1303, 1318, 1335, 1338, 1344, 1357, 1362, 1372, 1377, 1384, 1408, 1421, 1470, 1482, 1482, 1489, 1497, 1501, 1518, 1564, 1620, 1643, 1668, 1700, 1742, 1747, 2903, 3037, 3051, 3053, 3083, 3086, 3098, 3130, 3156, 3158, 3163, 3194, 3252, 3466, 3533, 3772, 3834, 3843
Zero-point energy: 874.9 kJ/mol
Entropy at 298.15 K (vibrations below 60 cm^-1 counted as 60): 659.3 J/(mol K)
Rotational constants (GHz): 0.555, 0.102, 0.096

**O=C/C=C\c1c(O)ncc2c1CC[C@](NO)(NC(=O)C/C=N\O)C2, C15H18N4O5**

42
O=C/C=C\c1c(O)ncc2c1CC[C@](NO)(NC(=O)C/C=N\O)C2 C15H18N4O5
O -2.2791 -1.1380 3.0797
C -2.3350 -1.2567 1.8678
C -2.6217 -2.5156 1.1843
C -2.4024 -2.6731 -0.1316
C -1.7810 -1.6851 -1.0359
C -2.5001 -1.3018 -2.1752
O -3.7298 -1.8359 -2.3472
N -2.0772 -0.4446 -3.0825
C -0.8536 0.0628 -2.9062
C -0.0129 -0.2655 -1.8518
C -0.4914 -1.1585 -0.8813
C 0.3725 -1.5391 0.2961
C 1.8294 -1.1114 0.1526
C 1.9677 0.3010 -0.4124
N 3.3674 0.7528 -0.4595
O 4.1474 -0.2467 -1.1361
N 1.2973 1.2232 0.4881
C 1.0234 2.5329 0.2125
O 1.3758 3.1147 -0.7922
C 0.1779 3.2446 1.2705
C 0.4950 2.9328 2.7000
N 0.0307 1.9602 3.3874
O -0.7885 1.1418 2.5960
C 1.3786 0.3115 -1.8155
H -2.1636 -0.3847 1.2173
H -3.0305 -3.3180 1.7832
H -2.7136 -3.6019 -0.5964
H -4.0659 -1.4650 -3.1713
H -0.5206 0.7678 -3.6582
H 0.3124 -2.6154 0.4628
H -0.0393 -1.0837 1.1987
H 2.3651 -1.7781 -0.5206
H 2.3232 -1.1657 1.1259
H 3.7085 0.7189 0.4979
H 4.5764 0.2649 -1.8249
H 0.8276 0.8340 1.2910
H -0.8620 2.9791 1.0733
H 0.3072 4.3068 1.0845
H 1.1597 3.5794 3.2570
H -1.1968 0.5165 3.2142
H 2.0413 -0.2893 -2.4411
H 1.3807 1.3283 -2.2005

Vibrational wavenumbers, cm⁻¹: 31, 50, 60, 75, 85, 97, 104, 121, 124, 130, 167, 174, 192, 217, 226, 254, 262, 275, 278, 296, 345, 364, 378, 383, 392, 406, 419, 466, 497, 504, 510, 517, 520, 536, 544, 562, 606, 613, 650, 654, 674, 699, 709, 745, 768, 796, 799, 824, 884, 895, 921, 926, 930, 938, 947, 966, 974, 1004, 1010, 1026, 1048, 1056, 1068, 1075, 1120, 1142, 1147, 1180, 1198, 1214, 1221, 1239, 1259, 1270, 1288, 1296, 1307, 1312, 1322, 1342, 1343, 1360, 1373, 1383, 1390, 1395, 1401, 1448, 1466, 1471, 1482, 1484, 1491, 1500, 1507, 1577, 1621, 1641, 1663, 1691, 1728, 1764, 2981, 3041, 3050, 3055, 3064, 3082, 3118, 3129, 3144, 3155, 3171, 3190, 3198, 3459, 3584, 3680, 3784, 3836
Zero-point energy: 876.4 kJ/mol
Entropy at 298.15 K (vibrations below 60 cm^-1 counted as 60): 640.2 J/(mol K)
Rotational constants (GHz): 0.293, 0.211, 0.162